# Calculated enthalpies of isomers (gas phase, 298.15 K)

## C11H21ClO2S (±0.2 kcal/mol)

| isomer | enthalpy above the lowest of these (kcal/mol) |
| --- | --- |
| C[C@H]1C[C@H](C(C)(C)C)[C@@H](S(C)(=O)=O)[C@@H]1Cl | 0.0 |
| C[C@H]1C[C@@H](C(C)(C)C)[C@H](S(C)(=O)=O)[C@H]1Cl | 0.5 |
| C[C@H]1C[C@H](C(C)(C)C)[C@H](S(C)(=O)=O)[C@H]1Cl | 8.2 |
| C[C@H]1C[C@H](C(C)(C)C)[C@H](S(C)(=O)=O)[C@@H]1Cl | 10.4 |

## C5H8N2O4 (±0.5 kcal/mol)

| isomer | enthalpy above the lowest of these (kcal/mol) |
| --- | --- |
| CC(=O)[C@H](NC(N)=O)C(=O)O | 0.0 |
| NC(=O)N[C@H](C(=O)O)[C@@H]1CO1 | 30.0 |
| NC(=O)[C@H]1CO[C@H]([N+](=O)[O-])C1 | 86.5 |
| NC(=O)[C@H]1C[C@H]([N+](=O)[O-])CO1 | 88.2 |
| C=CCN[C@H](C(=O)O)[N+](=O)[O-] | 104.7 |
| O=C1C[C@H](O)CCN1[N+](=O)[O-] | 108.0 |
| C=CC[C@H](N[N+](=O)[O-])C(=O)O | 108.7 |
| O=C(O)[C@H](NC1CC1)[N+](=O)[O-] | 110.1 |
| O=C(O)[C@H](N[N+](=O)[O-])C1CC1 | 114.6 |
| COC[C@H]1C(=O)N[C@@H]1[N+](=O)[O-] | 114.7 |
| O=C1C[C@H]([N+](=O)[O-])CCN1O | 116.5 |
| COC[C@H]1NC(=O)[C@@H]1[N+](=O)[O-] | 119.2 |

## C6H11NO4 (±0.2 kcal/mol)

| isomer | enthalpy above the lowest of these (kcal/mol) |
| --- | --- |
| CO[C@H]1CCC[C@@H]([N+](=O)[O-])O1 | 0.0 |
| CO[C@H]1CCC[C@H]([N+](=O)[O-])O1 | 0.9 |

## C8H9NO (±0.5 kcal/mol)

| isomer | enthalpy above the lowest of these (kcal/mol) |
| --- | --- |
| C=CCc1ccc(C=O)[nH]1 | 0.0 |
| C=C(C)n1ccc(=O)cc1 | 3.1 |